# Effects of one substituent (computed, isolated molecules, 298.15 K, machine-learned potential, ±3 kJ/mol)

## Bond dissociation enthalpy

substituent	molecule	product	bond dissociation enthalpy (kJ/mol)
carbamoyl	NC(=O)CNC(=O)c1cccc(C(N)=O)c1	NC(=O)CNC(=O)c1[c]ccc(C(N)=O)c1 + [H]	464.9
methyl	Cc1cccc(C(=O)NCC(N)=O)c1	Cc1cc[c]c(C(=O)NCC(N)=O)c1 + [H]	465.2
methylthio	CSc1cccc(C(=O)NCC(N)=O)c1	CSc1cc[c]c(C(=O)NCC(N)=O)c1 + [H]	466.9
methoxycarbonyl	COC(=O)c1cccc(C(=O)NCC(N)=O)c1	COC(=O)c1cc[c]c(C(=O)NCC(N)=O)c1 + [H]	467.0
hydroxy	NC(=O)CNC(=O)c1cccc(O)c1	NC(=O)CNC(=O)c1[c]ccc(O)c1 + [H]	468.4

## Deprotonation enthalpy

substituent	molecule	product	deprotonation enthalpy (kJ/mol)
nitro	O=[N+]([O-])CCCCCCO	O=[N+]([O-])[CH-]CCCCCO	1443.9
formyl	O=CCCCCCCO	O=C[CH-]CCCCCO	1473.9
carboxy	O=C(O)CCCCCCO	O=C(O)[CH-]CCCCCO	1489.4
methoxycarbonyl	COC(=O)CCCCCCO	COC(=O)[CH-]CCCCCO	1512.7
carbamoyl	NC(=O)CCCCCCO	NC(=O)[CH-]CCCCCO	1559.8

substituent	molecule	product	deprotonation enthalpy (kJ/mol)
nitro	CC(C)c1cccc(C(=O)OC[N+](=O)[O-])c1	CC(C)c1cccc(C(=O)O[CH-][N+](=O)[O-])c1	1466.3
acetyl	CC(=O)COC(=O)c1cccc(C(C)C)c1	CC(=O)[CH-]OC(=O)c1cccc(C(C)C)c1	1492.0
methylsulfonyl	CC(C)c1cccc(C(=O)OCS(C)(=O)=O)c1	CC(C)c1cccc(C(=O)O[CH-]S(C)(=O)=O)c1	1508.4
methoxycarbonyl	COC(=O)COC(=O)c1cccc(C(C)C)c1	COC(=O)[CH-]OC(=O)c1cccc(C(C)C)c1	1517.1
carbamoyl	CC(C)c1cccc(C(=O)OCC(N)=O)c1	CC(C)c1cccc(C(=O)O[CH-]C(N)=O)c1	1530.1